Isomers, computed (isolated molecules, 298.15 K)

C11H10F3N (±0.7 kcal/mol)

isomer: relative enthalpy (kcal/mol)
CCc1cc2cccc(C(F)(F)F)c2[nH]1: 0.0
CCc1ccc2c(C(F)(F)F)c[nH]c2c1: 1.8
FC(F)(F)c1ccc(/C=N/C2CC2)cc1: 38.3
C=Cc1cc(C2CC2)cc(C(F)(F)F)n1: 41.2
C#C[C@@H](N)Cc1ccc(C(F)(F)F)cc1: 49.5

C17H28N2O4 (±0.3 kcal/mol)

CCO[C@@]12OCC[C@@H]1[C@@H]1[C@@H](NCC[C@H]1O)[C@@H]2C(=O)NC1CCC1: 0.9
CCO[C@@]12OCC[C@@H]1[C@H]1[C@H](NCC[C@@H]1O)[C@@H]2C(=O)NC1CCC1: 3.4
CCO[C@@]12OCC[C@H]1[C@@H]1[C@H](NCC[C@@H]1O)[C@H]2C(=O)NC1CCC1: 21.0
CCO[C@@]12OCC[C@@H]1[C@@H]1[C@@H](NCC[C@@H]1O)[C@H]2C(=O)NC1CCC1: 0.0

C6H16O2Si (±0.19 kcal/mol)

CC(C)C[C@@H](O)[C@@H](O)[SiH3]: 1.0
CC(C)C[C@@H](O)[C@H](O)[SiH3]: 0.0

C14H20N4O3 (±0.3 kcal/mol)

CC(=O)N[C@@]1(CCO)CN1/C=C\C=C/CNc1cnoc1: 3.2
CC(=O)N[C@@]1(CCO)CN1/C=C/C=C\CNc1cnoc1: 3.2
CC(=O)N[C@@]1(CCO)CN1/C=C\C=C\CNc1cnoc1: 0.0
CC(=O)N[C@@]1(CCO)CN1/C=C/C=C/CNc1cnoc1: 3.1

C11H9NO2 (±0.2 kcal/mol)

C(=C/c1ccco1)/C=N\c1ccco1: 6.8
C(/C=C/c1ccco1)=N/c1ccco1: 3.7
C(=C/c1ccco1)/C=N/c1ccco1: 2.1
C(=C\c1ccco1)/C=N/c1ccco1: 0.0

C8H10O3 (±0.2 kcal/mol)

C#C[C@@H]1CO[C@@H](C(=O)OC)C1: 0.0
C#C[C@@H]1CO[C@H](C(=O)OC)C1: 0.2

C5H9FN2O (±0.19 kcal/mol)

CC(=O)NC/N=C/CF: 0.0
CC(=O)NC/N=C\CF: 2.2

C10H20O2 (±0.2 kcal/mol)

C=CC[C@@H](O)[C@@H](O)CC(C)(C)C: 1.1
C=CC[C@@H](O)[C@H](O)CC(C)(C)C: 0.0